One bond to hydrogen stretched or pressed: calculated positions (Å) and forces (kJ/mol/Å, ±0.9); atoms in the order of the SMILES, hydrogens last

molecule,bond,relaxed length (Å),length (Å),"force on H, away from its neighbour (kJ/mol/Å)",energy above the relaxed shape (kJ/mol)
N/N=C/c1ccccc1,C3–H12,1.094,1.423,-407.7,92.0
C/C=C/C(=O)CB(O)O,C1–H12,1.088,1.305,-386.7,51.5
C=CNC(N)=S,N5–H12,1.005,1.205,-491.5,60.6
NC(=O)[C@H]1C=C[C@@H]([SiH3])C=C1,C5–H14,1.083,0.997,369.2,14.6
CC(=O)OC=C=CCc1ccc(F)cc1,C1–H18,1.088,1.415,-440.8,97.4
CC(C)/C=N/CC=O,C2–H12,1.096,1.205,-241.4,14.8

N/N=C/c1ccccc1

N1: at (1.270, -1.083, 3.256); force (6.8, -22.4, 3.1)
N2: at (0.952, -1.060, 1.916); force (-24.1, 84.8, 24.3)
C3: at (0.406, 0.008, 1.473); force (-29.4, 223.8, 207.7)
C4: at (-0.051, 0.124, 0.089); force (-11.6, 35.6, 11.5)
C5: at (0.080, -0.931, -0.821); force (1.4, -3.5, 5.1)
C6: at (-0.374, -0.788, -2.122); force (-0.6, 5.2, 1.2)
C7: at (-0.963, 0.406, -2.538); force (0.3, -3.8, -1.3)
C8: at (-1.095, 1.457, -1.640); force (0.0, 1.1, -1.3)
C9: at (-0.640, 1.316, -0.334); force (-0.8, 2.0, -1.4)
H10: at (1.484, -0.169, 3.639); force (-4.7, 6.4, -7.3)
H11: at (2.031, -1.725, 3.406); force (0.5, -1.2, -0.6)
H12: at (0.205, 1.133, 2.321); force (59.4, -322.3, -242.6)
H13: at (0.533, -1.853, -0.489); force (0.5, -1.5, -0.5)
H14: at (-0.271, -1.608, -2.819); force (0.5, -1.1, 0.1)
H15: at (-1.317, 0.510, -3.554); force (0.3, 0.6, 0.7)
H16: at (-1.551, 2.386, -1.953); force (0.5, -0.9, 0.1)
H17: at (-0.743, 2.135, 0.366); force (0.7, -2.5, 1.2)

C/C=C/C(=O)CB(O)O

C1: at (0.826, -0.581, -3.210); force (231.0, -232.5, 4.8)
C2: at (0.338, -0.285, -1.833); force (19.5, -19.0, 2.4)
C3: at (0.775, -0.907, -0.732); force (-1.7, 1.9, -0.3)
C4: at (0.285, -0.651, 0.634); force (-1.7, 0.8, 2.3)
O5: at (0.693, -1.369, 1.540); force (0.3, 0.2, -0.3)
C6: at (-0.713, 0.450, 0.896); force (0.3, -1.0, 0.5)
B7: at (-0.804, 0.951, 2.399); force (-0.6, -0.3, 2.2)
O8: at (-1.469, 2.122, 2.616); force (0.1, -0.2, 2.3)
O9: at (-0.280, 0.268, 3.442); force (-0.8, 1.4, -1.9)
H10: at (1.229, 0.318, -3.676); force (15.2, -10.8, 0.4)
H11: at (0.004, -0.922, -3.841); force (13.0, -14.3, 0.6)
H12: at (1.754, -1.499, -3.199); force (-274.9, 272.0, -4.8)
H13: at (-0.425, 0.479, -1.742); force (-0.6, 1.4, -4.0)
H14: at (1.526, -1.684, -0.798); force (0.0, 0.0, -1.5)
H15: at (-1.699, 0.055, 0.624); force (0.7, 0.1, -0.1)
H16: at (-0.550, 1.293, 0.226); force (0.0, 0.8, -0.4)
H17: at (-1.497, 2.334, 3.553); force (0.2, -0.1, -2.7)
H18: at (0.165, -0.525, 3.102); force (0.3, -0.5, 0.3)

C=CNC(N)=S

C1: at (1.601, 1.399, -0.758); force (-1.3, -0.1, -1.4)
C2: at (0.479, 0.718, -0.521); force (1.5, 0.2, 2.2)
N3: at (0.244, 0.001, 0.649); force (-1.0, 2.0, -3.1)
C4: at (-0.793, -0.840, 0.903); force (-16.2, -22.1, 0.5)
N5: at (-1.600, -1.130, -0.153); force (-319.8, -313.6, 90.0)
S6: at (-1.064, -1.435, 2.425); force (0.2, 0.1, 5.7)
H7: at (1.699, 1.972, -1.664); force (0.3, 0.3, -0.7)
H8: at (2.421, 1.406, -0.055); force (1.6, 0.3, 1.4)
H9: at (-0.339, 0.728, -1.225); force (-1.5, -0.2, -0.6)
H10: at (0.842, 0.157, 1.443); force (0.9, 0.6, 0.0)
H11: at (-1.214, -1.126, -1.082); force (-4.2, -12.1, -7.3)
H12: at (-2.411, -1.991, 0.079); force (339.6, 344.8, -86.8)

NC(=O)[C@H]1C=C[C@@H]([SiH3])C=C1

N1: at (-1.725, -0.607, 1.658); force (-2.2, -2.7, 4.4)
C2: at (-2.005, -1.174, 0.458); force (0.0, 1.0, -2.5)
O3: at (-2.678, -2.179, 0.340); force (0.2, -0.4, 0.5)
C4: at (-1.393, -0.479, -0.764); force (6.0, -2.5, -0.4)
C5: at (-1.126, 0.986, -0.580); force (282.5, -211.4, -36.5)
C6: at (0.099, 1.519, -0.572); force (6.7, -8.0, -0.6)
C7: at (1.351, 0.712, -0.715); force (0.3, 2.6, 2.9)
Si8: at (2.292, 0.722, 0.924); force (-0.6, -0.5, -1.9)
C9: at (1.073, -0.698, -1.130); force (1.5, -1.4, -1.8)
C10: at (-0.149, -1.234, -1.148); force (-2.5, -4.6, -1.0)
H11: at (-1.992, -1.107, 2.486); force (0.8, 1.4, -1.8)
H12: at (-1.068, 0.148, 1.727); force (1.9, 1.1, -0.7)
H13: at (-2.145, -0.623, -1.543); force (-0.2, 0.1, -0.6)
H14: at (-1.919, 1.581, -0.475); force (-293.8, 220.2, 38.4)
H15: at (0.210, 2.589, -0.447); force (-0.8, 1.3, -0.3)
H16: at (2.016, 1.192, -1.441); force (1.0, 0.0, -0.5)
H17: at (3.523, -0.085, 0.813); force (-0.1, 0.2, -0.1)
H18: at (1.423, 0.151, 1.973); force (-0.4, -0.2, 0.3)
H19: at (2.646, 2.109, 1.290); force (0.4, 0.6, 0.5)
H20: at (1.922, -1.307, -1.419); force (-1.6, 1.2, 0.9)
H21: at (-0.287, -2.267, -1.441); force (0.9, 2.3, 0.6)

CC(=O)OC=C=CCc1ccc(F)cc1

C1: at (-1.828, 3.831, -0.249); force (259.8, -33.1, -242.7)
C2: at (-1.633, 2.778, 0.797); force (24.0, -11.5, -32.0)
O3: at (-1.381, 2.969, 1.955); force (-3.1, 7.5, 3.6)
O4: at (-1.774, 1.542, 0.247); force (-2.6, 0.7, 4.7)
C5: at (-1.579, 0.465, 1.103); force (-1.3, 0.8, -3.1)
C6: at (-1.672, -0.754, 0.646); force (0.5, -2.6, 0.0)
C7: at (-1.701, -1.991, 0.222); force (0.5, 2.2, 1.0)
C8: at (-0.495, -2.729, -0.316); force (-0.1, 1.7, -0.7)
C9: at (0.744, -1.881, -0.360); force (-1.8, -2.4, 1.4)
C10: at (0.999, -1.064, -1.460); force (2.3, 3.2, -1.5)
C11: at (2.111, -0.230, -1.492); force (-1.2, -3.3, 1.8)
C12: at (2.961, -0.226, -0.402); force (1.7, 3.1, -2.6)
F13: at (4.040, 0.576, -0.425); force (-1.2, -0.9, 0.4)
C14: at (2.742, -1.019, 0.708); force (-0.3, -1.2, 1.0)
C15: at (1.624, -1.846, 0.719); force (-1.2, -0.3, -1.2)
H16: at (-1.784, 4.809, 0.215); force (20.8, 2.5, -16.0)
H17: at (-2.784, 3.687, -0.747); force (18.5, -3.8, -21.7)
H18: at (-0.810, 3.710, -1.225); force (-316.6, 36.9, 304.5)
H19: at (-1.355, 0.722, 2.126); force (0.5, 0.4, 2.0)
H20: at (-2.638, -2.538, 0.246); force (-0.3, -0.6, -0.4)
H21: at (-0.326, -3.612, 0.304); force (0.4, -0.6, 0.3)
H22: at (-0.735, -3.096, -1.316); force (-0.2, 0.1, 0.6)
H23: at (0.321, -1.075, -2.303); force (-0.2, -0.2, 0.7)
H24: at (2.323, 0.403, -2.341); force (0.5, 1.4, -0.8)
H25: at (3.432, -0.985, 1.537); force (0.4, 0.2, 0.4)
H26: at (1.434, -2.470, 1.582); force (0.2, 0.1, 0.4)

CC(C)/C=N/CC=O

C1: at (-1.933, 0.150, 0.883); force (-8.2, 1.8, -7.7)
C2: at (-1.371, -0.370, -0.429); force (-120.8, 66.8, -157.3)
C3: at (-1.373, -1.899, -0.479); force (-6.9, 7.7, -6.3)
C4: at (0.016, 0.126, -0.703); force (-5.7, 3.7, -10.1)
N5: at (0.642, 0.906, 0.078); force (-4.1, -0.9, 0.0)
C6: at (1.984, 1.284, -0.310); force (0.8, -2.5, 0.0)
C7: at (2.938, 1.037, 0.834); force (-1.5, 2.1, 4.5)
O8: at (4.095, 0.735, 0.682); force (1.8, -0.9, -0.8)
H9: at (-2.950, -0.217, 1.023); force (0.9, 0.7, 0.1)
H10: at (-1.325, -0.192, 1.719); force (2.4, -1.4, -0.7)
H11: at (-1.944, 1.236, 0.908); force (0.8, 0.4, -0.2)
H12: at (-2.057, 0.025, -1.338); force (140.0, -78.1, 180.5)
H13: at (-2.386, -2.282, -0.370); force (-0.1, -0.5, 0.5)
H14: at (-0.972, -2.268, -1.423); force (1.2, -1.2, -1.0)
H15: at (-0.766, -2.304, 0.331); force (0.4, 1.8, 0.8)
H16: at (0.480, -0.239, -1.630); force (-0.6, 0.0, 1.2)
H17: at (1.998, 2.363, -0.493); force (-0.4, 1.3, -0.1)
H18: at (2.358, 0.776, -1.204); force (-0.4, 0.1, -0.8)
H19: at (2.503, 1.167, 1.840); force (0.4, -0.9, -2.3)